# Calculated vibrations of Cc1cnc2cc(CCO)ccc2c1CO[C@@H]1CC[C@@H]2CCC[C@H]21, C21H27NO2 (gas phase, harmonic)

Frequencies (harmonic, cm-1): 19, 27, 32, 50, 60, 63, 94, 98, 111, 140, 148, 168, 180, 207, 231, 245, 268, 287, 318, 328, 347, 364, 369, 423, 428, 453, 470, 476, 484, 507, 518, 562, 575, 581, 596, 617, 663, 684, 688, 735, 762, 780, 788, 804, 838, 858, 877, 905, 911, 916, 922, 929, 946, 952, 965, 972, 986, 988, 998, 1009, 1020, 1028, 1055, 1059, 1062, 1073, 1094, 1102, 1117, 1128, 1138, 1156, 1165, 1171, 1188, 1196, 1198, 1219, 1233, 1237, 1240, 1256, 1275, 1276, 1283, 1302, 1305, 1309, 1314, 1322, 1323, 1330, 1348, 1360, 1364, 1370, 1383, 1392, 1395, 1407, 1412, 1421, 1424, 1426, 1446, 1482, 1488, 1490, 1490, 1496, 1499, 1503, 1508, 1512, 1517, 1518, 1542, 1615, 1636, 1670, 2968, 2977, 2999, 3007, 3033, 3035, 3039, 3039, 3043, 3044, 3062, 3066, 3083, 3093, 3099, 3100, 3104, 3108, 3108, 3119, 3124, 3127, 3141, 3170, 3186, 3215, 3806
Zero-point energy: 278.6 kcal/mol
Entropy at 298.15 K (vibrations below 60 cm^-1 counted as 60): 646.8 J/(mol K)
Rotational constants (GHz): 0.361, 0.153, 0.139